## Computed binding of pairs of molecules (gas phase, best geometry found, against the relaxed molecules far apart, ±0.4 kJ/mol)

| pair | binding energy (kJ/mol) |
| --- | --- |
| C=C(Br)C1CC1 with Clc1ccccc1 (chlorobenzene) | 17 |